**Calculated enthalpies of isomers of C3H6O4 (isolated molecules, 298.15 K, from a machine-learned potential, ±0.3 kcal/mol)**

isomer: enthalpy above the lowest of these (kcal/mol)
CC(O)(O)C(=O)O: 0.0
O=C(O)[C@@H](O)CO: 7.8
O=CCC(O)(O)O: 11.1
O=C(CO)C(O)O: 23.3
O=CC(O)(O)CO: 24.2
OC[C@@H]1OCOO1: 91.7